## Computed bond lengths and angles (gas phase, atoms numbered as in the SMILES, hydrogens last)

### O=C(/C=C/O)Cc1ccc(F)cc1

bond     length (Å)
O1=C2    1.217
C2-C3    1.472
C3=C4    1.339
C4-O5    1.344
C2-C6    1.519
C6-C7    1.508
C7:C8    1.392
C8:C9    1.392
C9:C10   1.381
C10-F11  1.343
C10:C12  1.384
C12:C13  1.388
C13:C7   1.397
C3-H14   1.083
C4-H15   1.080
O5-H16   0.962
C6-H17   1.092
C6-H18   1.088
C8-H19   1.082
C9-H20   1.080
C12-H21  1.080
C13-H22  1.082

angle        value (degrees)
O1-C2-C3     123.0
O1-C2-C6     121.1
C3-C2-C6     115.9
C2-C3-C4     119.6
C3-C4-O5     126.5
C2-C6-C7     110.9
C6-C7-C8     121.5
C6-C7-C13    119.7
C8-C7-C13    118.7
C7-C8-C9     121.1
C8-C9-C10    118.4
C9-C10-F11   118.9
C9-C10-C12   122.2
F11-C10-C12  118.8

### C=C(Br)/C=C/[N+](=O)[O-]

bond    length (Å)
C1=C2   1.336
C2-Br3  1.891
C2-C4   1.450
C4=C5   1.332
C5-N6   1.453
N6=O7   1.224
N6-O8   1.223
C1-H9   1.081
C1-H10  1.078
C4-H11  1.083
C5-H12  1.076

angle      value (degrees)
C1-C2-Br3  119.7
C1-C2-C4   122.3
Br3-C2-C4  118.0
C2-C4-C5   125.3
C4-C5-N6   119.8
C5-N6-O7   115.6
C5-N6-O8   119.2
O7-N6-O8   125.2

### C=C(Br)/C=C\[N+](=O)[O-]

bond    length (Å)
C1=C2   1.328
C2-Br3  1.893
C2-C4   1.466
C4=C5   1.331
C5-N6   1.459
N6=O7   1.225
N6-O8   1.219
C1-H9   1.078
C1-H10  1.081
C4-H11  1.083
C5-H12  1.077

angle      value (degrees)
C1-C2-Br3  121.2
C1-C2-C4   125.6
Br3-C2-C4  113.2
C2-C4-C5   127.0
C4-C5-N6   123.5
C5-N6-O7   115.2
C5-N6-O8   119.1
O7-N6-O8   125.7

### CC(C)(C)CC(=O)OCF

bond    length (Å)
C1-C2   1.526
C2-C3   1.527
C2-C4   1.527
C2-C5   1.545
C5-C6   1.499
C6=O7   1.199
C6-O8   1.371
O8-C9   1.397
C9-F10  1.368
C1-H11  1.089
C1-H12  1.091
C1-H13  1.091
C3-H14  1.090
C3-H15  1.090
C3-H16  1.091
C4-H17  1.091
C4-H18  1.090
C4-H19  1.091
C5-H20  1.090
C5-H21  1.089
C9-H22  1.084
C9-H23  1.085

angle      value (degrees)
C1-C2-C3   109.8
C1-C2-C4   109.3
C1-C2-C5   110.6
C3-C2-C4   109.4
C3-C2-C5   110.6
C4-C2-C5   107.0
C2-C5-C6   113.0
C5-C6-O7   126.1
C5-C6-O8   111.2
O7-C6-O8   122.7
C6-O8-C9   115.2
O8-C9-F10  109.2

### CC(=O)C(=O)C(=O)C1CCC1

bond     length (Å)
C1-C2    1.494
C2=O3    1.209
C2-C4    1.531
C4=O5    1.208
C4-C6    1.530
C6=O7    1.210
C6-C8    1.488
C8-C9    1.537
C9-C10   1.545
C10-C11  1.545
C11-C8   1.560
C1-H12   1.091
C1-H13   1.085
C1-H14   1.089
C8-H15   1.090
C9-H16   1.086
C9-H17   1.088
C10-H18  1.086
C10-H19  1.088
C11-H20  1.089
C11-H21  1.086

angle       value (degrees)
C1-C2-O3    125.5
C1-C2-C4    117.6
O3-C2-C4    116.8
C2-C4-O5    121.9
C2-C4-C6    116.0
O5-C4-C6    122.1
C4-C6-O7    116.8
C4-C6-C8    117.4
O7-C6-C8    125.9
C6-C8-C9    118.4
C6-C8-C11   114.7
C9-C8-C11   88.7
C8-C9-C10   88.4
C9-C10-C11  89.0

### C=CCCC(=O)O[C@@H](C=C)c1ccc(C#N)cc1

bond     length (Å)
C1=C2    1.332
C2-C3    1.497
C3-C4    1.536
C4-C5    1.503
C5=O6    1.203
C5-O7    1.352
O7-C8    1.440
C8-C9    1.496
C9=C10   1.330
C8-C11   1.513
C11:C12  1.395
C12:C13  1.386
C13:C14  1.397
C14-C15  1.435
C15#N16  1.158
C14:C17  1.395
C17:C18  1.388
C18:C11  1.393
C1-H19   1.081
C1-H20   1.083
C2-H21   1.085
C3-H22   1.092
C3-H23   1.090
C4-H24   1.088
C4-H25   1.090
C8-H26   1.090
C9-H27   1.084
C10-H28  1.080
C10-H29  1.080
C12-H30  1.082
C13-H31  1.080
C17-H32  1.080
C18-H33  1.081

angle        value (degrees)
C1-C2-C3     124.2
C2-C3-C4     111.9
C3-C4-C5     110.7
C4-C5-O6     125.8
C4-C5-O7     110.4
O6-C5-O7     123.8
C5-O7-C8     116.0
O7-C8-C9     108.5
O7-C8-C11    108.4
C9-C8-C11    112.9
C8-C9-C10    125.4
C8-C11-C12   120.2
C8-C11-C18   120.1
C12-C11-C18  119.6